# Computed electron affinities of radicals (isolated molecules, 298.15 K, ±0.02 eV)

radical,anion,electron affinity (eV)
CC(C)([CH]C(N)=O)c1ccccc1,CC(C)([CH-]C(N)=O)c1ccccc1,1.735
CC(C)([CH]C(=O)O)C1CC1,CC(C)([CH-]C(=O)O)C1CC1,1.833
CC(C)([CH]C(=O)O)Cc1ccccc1,CC(C)([CH-]C(=O)O)Cc1ccccc1,2.012
CC(C)([CH]C(N)=O)C(N)=O,CC(C)([CH-]C(N)=O)C(N)=O,2.146
CC(C)([CH]C(N)=O)[N+](=O)[O-],CC(C)([CH-]C(N)=O)[N+](=O)[O-],2.202
CC(C)([CH]C(N)=O)S(C)(=O)=O,CC(C)([CH-]C(N)=O)S(C)(=O)=O,2.353
CC(C)([CH]C(=O)O)C(N)=O,CC(C)([CH-]C(=O)O)C(N)=O,2.394
CC(C)([CH]C(=O)O)S(C)(=O)=O,CC(C)([CH-]C(=O)O)S(C)(=O)=O,2.614
[CH2]S(=O)(=O)C(C)(C)CC(F)(F)F,[CH2-]S(=O)(=O)C(C)(C)CC(F)(F)F,2.654
[CH2]S(=O)(=O)C(C)(C)CC(N)=O,[CH2-]S(=O)(=O)C(C)(C)CC(N)=O,2.688
CC(C)(CC([NH])=O)c1ccccc1,CC(C)(CC([NH-])=O)c1ccccc1,2.939
[CH2]S(=O)(=O)C(C)(C)CC(=O)O,[CH2-]S(=O)(=O)C(C)(C)CC(=O)O,2.952
CC(C)(CC([NH])=O)[N+](=O)[O-],CC(C)(CC([NH-])=O)[N+](=O)[O-],3.356
CC(C)(CC([O])=O)C1CC1,CC(C)(CC(=O)[O-])C1CC1,3.389
CC(C)(CC([NH])=O)S(C)(=O)=O,CC(C)(CC([NH-])=O)S(C)(=O)=O,3.418
CC(C)(CC(N)=O)C([NH])=O,CC(C)(CC(N)=O)C([NH-])=O,3.433
CC(C)(CC([NH])=O)C(N)=O,CC(C)(CC([NH-])=O)C(N)=O,3.547
CC(C)(CC([O])=O)Cc1ccccc1,CC(C)(CC(=O)[O-])Cc1ccccc1,3.565
CC(C)(CC(F)(F)F)C([O])=O,CC(C)(CC(F)(F)F)C(=O)[O-],3.776
CC(C)(CC(=O)O)C([NH])=O,CC(C)(CC(=O)O)C([NH-])=O,3.934
CC(C)(CC([O])=O)S(C)(=O)=O,CC(C)(CC(=O)[O-])S(C)(=O)=O,3.962
CC(C)(CC([O])=O)C(N)=O,CC(C)(CC(=O)[O-])C(N)=O,4.057